Bond dissociation enthalpies of C[Si](C)(COC1CCc2nncnc21)c1nnno1 (computed, isolated molecules, 298.15 K, some bonds left out, from a machine-learned potential, ±0.7 kcal/mol):

bond: radicals formed | bond dissociation enthalpy (kcal/mol)
C-H: C[Si](C)(COC1CCc2nn[c]nc21)c1nnno1 + [H] | 110.5
C-H: [CH2][Si](C)(COC1CCc2nncnc21)c1nnno1 + [H] | 101.9
C-H: C[Si](C)(COC1[CH]Cc2nncnc21)c1nnno1 + [H] | 99.4
C-Si: [CH3] + C[Si](COC1CCc2nncnc21)c1nnno1 | 93.6
C-H: C[Si](C)([CH]OC1CCc2nncnc21)c1nnno1 + [H] | 90.8
C-H: C[Si](C)(COC1C[CH]c2nncnc21)c1nnno1 + [H] | 89.5
C-Si: C[Si](C)c1nnno1 + [CH2]OC1CCc2nncnc21 | 84.8
C-O: [CH2][Si](C)(C)c1nnno1 + [O]C1CCc2nncnc21 | 83.2
C-H: C[Si](C)(CO[C]1CCc2nncnc21)c1nnno1 + [H] | 78.2
C-O: C[Si](C)(C[O])c1nnno1 + [CH]1CCc2nncnc21 | 66.7